Calculated conformers (isolated molecules, atoms numbered as in the SMILES, hydrogens last, machine-learned potential, ±0.004 eV):

CC[C@@]1(SC)CNC[C@H]1C(=O)O[C@@H]1CCCc2ccccc21

conformer	shape	energy above the lowest (eV)
1	C1-C2-C3-S4 56°; C2-C3-S4-C5 53°; C8-C9-C10-O11 59°; C9-C10-O12-C13 178°; C10-O12-C13-C14 -83°	0.000
2	C1-C2-C3-S4 58°; C2-C3-S4-C5 54°; C8-C9-C10-O11 -116°; C9-C10-O12-C13 -175°; C10-O12-C13-C14 -141°	0.027
3	C1-C2-C3-S4 -60°; C2-C3-S4-C5 -62°; C8-C9-C10-O11 37°; C9-C10-O12-C13 173°; C10-O12-C13-C14 -133°	0.037
4	C1-C2-C3-S4 -60°; C2-C3-S4-C5 -163°; C8-C9-C10-O11 16°; C9-C10-O12-C13 -171°; C10-O12-C13-C14 -158°	0.046
5	C1-C2-C3-S4 -56°; C2-C3-S4-C5 -56°; C8-C9-C10-O11 -141°; C9-C10-O12-C13 179°; C10-O12-C13-C14 -84°	0.059

CC[C@@]1(S[C@@H]2[C@@H](C(F)F)[C@@H](C#N)NC[C@@H]2[N+](=O)[O-])C[C@@H](C)CS1

conformer	shape	energy above the lowest (eV)
1	C1-C2-C3-S4 61°; C2-C3-S4-C5 -170°; C3-S4-C5-C6 -127°; C5-C6-C7-F8 177°; C14-C15-N16-O17 63°; S4 on C5 equatorial; C7 on C6 equatorial; C11 on C10 axial; N16 on C15 axial	0.000
2	C1-C2-C3-S4 178°; C2-C3-S4-C5 61°; C3-S4-C5-C6 -103°; C5-C6-C7-F8 -65°; C14-C15-N16-O17 180°; S4 on C5 axial; C7 on C6 axial; C11 on C10 equatorial; N16 on C15 equatorial	0.076
3	C1-C2-C3-S4 -61°; C2-C3-S4-C5 -75°; C3-S4-C5-C6 -104°; C5-C6-C7-F8 -154°; C14-C15-N16-O17 179°; S4 on C5 axial; C7 on C6 axial; C11 on C10 equatorial; N16 on C15 equatorial	0.086
4	C1-C2-C3-S4 -64°; C2-C3-S4-C5 -169°; C3-S4-C5-C6 -120°; C5-C6-C7-F8 -78°; C14-C15-N16-O17 62°; S4 on C5 equatorial; C7 on C6 equatorial; C11 on C10 axial; N16 on C15 axial	0.103
5	C1-C2-C3-S4 -175°; C2-C3-S4-C5 -72°; C3-S4-C5-C6 -101°; C5-C6-C7-F8 -62°; C14-C15-N16-O17 -179°; S4 on C5 axial; C7 on C6 axial; C11 on C10 equatorial; N16 on C15 equatorial	0.145

CC[C@@]1(S[C@@H]2[C@@H](C(F)F)[C@@H](C#N)NC[C@H]2[N+](=O)[O-])C[C@H](C)CS1

conformer	shape	energy above the lowest (eV)
1	C1-C2-C3-S4 -173°; C2-C3-S4-C5 -174°; C3-S4-C5-C6 -131°; C5-C6-C7-F8 58°; C14-C15-N16-O17 -18°; S4 on C5 axial; C7 on C6 axial; C11 on C10 equatorial; N16 on C15 axial	0.000
2	C1-C2-C3-S4 70°; C2-C3-S4-C5 -149°; C3-S4-C5-C6 76°; C5-C6-C7-F8 55°; C14-C15-N16-O17 79°; S4 on C5 equatorial; C7 on C6 equatorial; C11 on C10 axial; N16 on C15 equatorial	0.014
3	C1-C2-C3-S4 -54°; C2-C3-S4-C5 -149°; C3-S4-C5-C6 78°; C5-C6-C7-F8 56°; C14-C15-N16-O17 80°; S4 on C5 equatorial; C7 on C6 equatorial; C11 on C10 axial; N16 on C15 equatorial	0.065
4	C1-C2-C3-S4 62°; C2-C3-S4-C5 64°; C3-S4-C5-C6 -100°; C5-C6-C7-F8 57°; C14-C15-N16-O17 169°; S4 on C5 axial; C7 on C6 axial; C11 on C10 equatorial; N16 on C15 axial	0.069
5	C1-C2-C3-S4 -55°; C2-C3-S4-C5 -170°; C3-S4-C5-C6 -144°; C5-C6-C7-F8 54°; C14-C15-N16-O17 -72°	0.106

CC[C@@]1(S[C@@H]2[C@H](C(F)F)[C@H](C#N)NC[C@@H]2[N+](=O)[O-])C[C@@H](C)CS1

conformer	shape	energy above the lowest (eV)
1	C1-C2-C3-S4 178°; C2-C3-S4-C5 63°; C3-S4-C5-C6 -122°; C5-C6-C7-F8 65°; C14-C15-N16-O17 167°; S4 on C5 axial; C7 on C6 equatorial; C11 on C10 axial; N16 on C15 equatorial	0.000
2	C1-C2-C3-S4 72°; C2-C3-S4-C5 -161°; C3-S4-C5-C6 -129°; C5-C6-C7-F8 177°; C14-C15-N16-O17 -38°; S4 on C5 axial; C7 on C6 equatorial; C11 on C10 axial; N16 on C15 equatorial	0.050
3	C1-C2-C3-S4 171°; C2-C3-S4-C5 40°; C3-S4-C5-C6 -141°; C5-C6-C7-F8 173°; C14-C15-N16-O17 -2°; S4 on C5 axial; C7 on C6 equatorial; C11 on C10 axial; N16 on C15 equatorial	0.087
4	C1-C2-C3-S4 72°; C2-C3-S4-C5 -142°; C3-S4-C5-C6 -117°; C5-C6-C7-F8 46°; C14-C15-N16-O17 -4°; S4 on C5 axial; C7 on C6 equatorial; C11 on C10 axial; N16 on C15 equatorial	0.221

CC[C@@]1(Sc2cc[nH]c2)C[C@@]2(C)C[C@@H](NC(C)=O)C[C@@H](OC)[C@@H]21

conformer	shape	energy above the lowest (eV)
1	C1-C2-C3-S4 63°; C2-C3-S4-C5 66°; C3-S4-C5-C6 -87°; C13-C14-N15-C16 -88°; C14-N15-C16-C17 179°; C10 on C11 equatorial; C12 on C11 axial; N15 on C14 equatorial; O21 on C20 equatorial; C3 on C23 equatorial	0.000
2	C1-C2-C3-S4 61°; C2-C3-S4-C5 67°; C3-S4-C5-C6 88°; C13-C14-N15-C16 -87°; C14-N15-C16-C17 176°; C10 on C11 equatorial; C12 on C11 axial; N15 on C14 equatorial; O21 on C20 equatorial; C3 on C23 equatorial	0.033
3	C1-C2-C3-S4 -62°; C2-C3-S4-C5 -37°; C3-S4-C5-C6 119°; C13-C14-N15-C16 -92°; C14-N15-C16-C17 177°; C10 on C11 equatorial; C12 on C11 axial; N15 on C14 equatorial; O21 on C20 equatorial; C3 on C23 equatorial	0.062
4	C1-C2-C3-S4 -62°; C2-C3-S4-C5 -56°; C3-S4-C5-C6 -94°; C13-C14-N15-C16 -88°; C14-N15-C16-C17 179°; C10 on C11 equatorial; C12 on C11 axial; N15 on C14 equatorial; O21 on C20 equatorial; C3 on C23 equatorial	0.067
5	C1-C2-C3-S4 61°; C2-C3-S4-C5 70°; C3-S4-C5-C6 90°; C13-C14-N15-C16 62°; C14-N15-C16-C17 -177°; C10 on C11 equatorial; C12 on C11 axial; N15 on C14 equatorial; O21 on C20 equatorial; C3 on C23 equatorial	0.097

CC[C@@]1(Sc2cc[nH]c2)C[C@@]2(C)C[C@H](NC(C)=O)C[C@@H](OC)[C@@H]21

conformer	shape	energy above the lowest (eV)
1	C1-C2-C3-S4 64°; C2-C3-S4-C5 67°; C3-S4-C5-C6 88°; C13-C14-N15-C16 75°; C14-N15-C16-C17 176°; C10 on C11 equatorial; C12 on C11 axial; N15 on C14 axial; O21 on C20 equatorial; C3 on C23 equatorial	0.000
2	C1-C2-C3-S4 60°; C2-C3-S4-C5 63°; C3-S4-C5-C6 -88°; C13-C14-N15-C16 76°; C14-N15-C16-C17 -176°	0.007
3	C1-C2-C3-S4 -60°; C2-C3-S4-C5 -59°; C3-S4-C5-C6 77°; C13-C14-N15-C16 79°; C14-N15-C16-C17 -175°	0.028
4	C1-C2-C3-S4 -60°; C2-C3-S4-C5 -60°; C3-S4-C5-C6 79°; C13-C14-N15-C16 75°; C14-N15-C16-C17 -180°; C10 on C11 equatorial; C12 on C11 axial; N15 on C14 axial; O21 on C20 equatorial; C3 on C23 equatorial	0.070
5	C1-C2-C3-S4 174°; C2-C3-S4-C5 69°; C3-S4-C5-C6 87°; C13-C14-N15-C16 81°; C14-N15-C16-C17 -178°	0.096